**Conformers, computed (gas phase, atoms numbered as in the SMILES, hydrogens last, ±0.4 kJ/mol)**

C(#Cc1csc(/N=N/C2NCCN2)n1)c1ccncc1

{"conformer": "1", "shape": "S5-C6-N7-N8 -3°; N7-N8-C9-N10 -135°", "relative_energy_kj_per_mol": 0.0}
{"conformer": "2", "shape": "S5-C6-N7-N8 -2°; N7-N8-C9-N10 128°", "relative_energy_kj_per_mol": 0.7}
{"conformer": "3", "shape": "S5-C6-N7-N8 165°; N7-N8-C9-N10 132°", "relative_energy_kj_per_mol": 14.6}
{"conformer": "4", "shape": "S5-C6-N7-N8 160°; N7-N8-C9-N10 127°", "relative_energy_kj_per_mol": 14.9}

C(#Cc1nnc[nH]1)c1ccc2nocc2c1

{"conformer": "1", "shape": "differs in other angles", "relative_energy_kj_per_mol": 0.0}
{"conformer": "2", "shape": "differs in other angles", "relative_energy_kj_per_mol": 0.5}

C(#Cc1nnns1)CCC[C@@]12CCC[C@@H]1CC2

{"conformer": "1", "shape": "C1-C8-C9-C10 -65°; C8-C9-C10-C11 176°; C9-C10-C11-C12 62°", "relative_energy_kj_per_mol": 0.0}
{"conformer": "2", "shape": "C1-C8-C9-C10 64°; C8-C9-C10-C11 177°; C9-C10-C11-C12 63°", "relative_energy_kj_per_mol": 0.3}
{"conformer": "3", "shape": "C1-C8-C9-C10 180°; C8-C9-C10-C11 177°; C9-C10-C11-C12 62°", "relative_energy_kj_per_mol": 0.9}
{"conformer": "4", "shape": "C1-C8-C9-C10 62°; C8-C9-C10-C11 62°; C9-C10-C11-C12 53°", "relative_energy_kj_per_mol": 1.0}
{"conformer": "5", "shape": "C1-C8-C9-C10 65°; C8-C9-C10-C11 -170°; C9-C10-C11-C12 -58°", "relative_energy_kj_per_mol": 2.6}

C(#Cc1onnc1O[C@@H]1CCCCNC1)c1nnn[nH]1

{"conformer": "1", "shape": "N6-C7-O8-C9 158°; C7-O8-C9-C10 -138°; hydrogen bond N20-H···N14 1.81 Å", "relative_energy_kj_per_mol": 0.0}
{"conformer": "2", "shape": "N6-C7-O8-C9 39°; C7-O8-C9-C10 178°", "relative_energy_kj_per_mol": 21.6}
{"conformer": "3", "shape": "N6-C7-O8-C9 -11°; C7-O8-C9-C10 -75°", "relative_energy_kj_per_mol": 22.0}
{"conformer": "4", "shape": "N6-C7-O8-C9 12°; C7-O8-C9-C10 -159°", "relative_energy_kj_per_mol": 22.2}
{"conformer": "5", "shape": "N6-C7-O8-C9 9°; C7-O8-C9-C10 -158°", "relative_energy_kj_per_mol": 22.6}

C(#Cn1cccc1)Cc1occc1CS[C@@H]1CNCOC1

{"conformer": "1", "shape": "C1-C8-C9-O10 105°; C12-C13-C14-S15 -57°; C13-C14-S15-C16 -66°; C14-S15-C16-C17 -150°; S15 on C16 equatorial", "relative_energy_kj_per_mol": 0.0}
{"conformer": "2", "shape": "C1-C8-C9-O10 -177°; C12-C13-C14-S15 -68°; C13-C14-S15-C16 -70°; C14-S15-C16-C17 -86°; S15 on C16 equatorial", "relative_energy_kj_per_mol": 11.3}
{"conformer": "3", "shape": "C1-C8-C9-O10 139°; C12-C13-C14-S15 -41°; C13-C14-S15-C16 -54°; C14-S15-C16-C17 -62°; S15 on C16 equatorial", "relative_energy_kj_per_mol": 12.2}
{"conformer": "4", "shape": "C1-C8-C9-O10 145°; C12-C13-C14-S15 72°; C13-C14-S15-C16 60°; C14-S15-C16-C17 -166°; S15 on C16 equatorial", "relative_energy_kj_per_mol": 14.0}
{"conformer": "5", "shape": "C1-C8-C9-O10 67°; C12-C13-C14-S15 64°; C13-C14-S15-C16 58°; C14-S15-C16-C17 -162°; S15 on C16 equatorial", "relative_energy_kj_per_mol": 18.8}

C(#Cn1cncn1)[C@@H]1CCC[C@@H]2[C@H]1C[C@H]1CCCC[C@@H]12

{"conformer": "1", "shape": "C1 on C8 axial; C20 on C12 equatorial; C14 on C13 axial; C14 on C15 equatorial; C12 on C20 equatorial", "relative_energy_kj_per_mol": 0.0}
{"conformer": "2", "shape": "differs in other angles", "relative_energy_kj_per_mol": 6.5}
{"conformer": "3", "shape": "differs in other angles", "relative_energy_kj_per_mol": 6.7}
{"conformer": "4", "shape": "differs in other angles", "relative_energy_kj_per_mol": 22.4}